# Electron affinities of radicals, computed (gas phase, 298.15 K, machine-learned potential, ±0.4 kcal/mol)

| radical | anion | electron affinity (kcal/mol) |
| --- | --- | --- |
| C=C(C)CC([NH])=N | C=C(C)CC(=N)[NH-] | 49.7 |
| C=CCCC([NH])=N | C=CCCC(=N)[NH-] | 51.2 |